Calculated positions (Å), relaxed molecules. Atoms in no particular order

28
C11H12F2N2O
C -2.060 -0.629 -1.043
H 1.564 -1.302 0.083
H 1.897 3.887 -0.363
O -2.692 -2.819 -0.547
N 2.295 0.417 2.446
C 1.330 2.031 0.595
C 1.894 1.134 1.632
F 2.377 3.909 1.568
H 0.088 3.021 1.873
C -0.389 -2.132 -0.168
H -1.580 -4.563 -0.719
H -0.084 -3.100 0.198
C 2.272 3.217 0.409
C -1.115 0.379 -1.106
F 3.511 2.795 0.073
C -1.700 -1.893 -0.571
H -1.402 1.354 -1.480
H -0.652 1.850 0.998
H -2.003 -4.088 0.944
H 2.202 0.890 -1.001
C 0.549 -1.105 -0.237
N 0.041 2.588 0.961
H -3.258 -4.703 -0.153
C -2.349 -4.114 -0.090
C 1.216 1.273 -0.741
C 0.206 0.161 -0.701
H -3.080 -0.466 -1.360
H 0.927 2.008 -1.494

SMILES: COc1ccc(C[C@@](N)(C#N)C(F)F)cc1

15
C3H10NP
H 0.844 -0.510 -2.127
H 2.144 0.449 -0.842
C -1.458 0.002 -0.450
C 0.551 -1.134 0.290
H 1.169 -1.277 1.178
H -2.287 0.599 -0.072
C 0.046 1.115 1.040
H -1.843 -0.972 -0.747
H 0.531 1.683 0.233
H 0.775 0.960 1.835
H 0.068 -2.092 0.089
H -0.769 1.719 1.435
N -0.478 -0.162 0.603
H -1.056 0.504 -1.341
P 1.764 -0.882 -1.123

SMILES: CN(C)CP

15
C6H4ClNO3
O -0.834 2.462 0.855
C -0.681 -0.018 0.299
H 2.316 -1.371 1.074
N -1.818 1.864 1.185
O -2.820 2.232 1.716
C -0.619 -0.059 -1.084
C 0.514 -0.579 -1.695
H -1.450 0.309 -1.669
Cl 2.970 -1.690 -1.661
C 1.558 -1.044 -0.904
H 0.272 -0.434 2.168
H 0.591 -0.626 -2.770
C 0.357 -0.480 1.092
C 1.491 -1.001 0.484
O -1.846 0.437 0.910

SMILES: O=[N+]([O-])Oc1ccc(Cl)cc1

8
C3H2FNO
N -0.426 0.834 1.227
H -0.334 0.807 -1.987
C 0.127 -0.318 0.991
F 0.473 -1.097 1.992
C 0.298 -0.610 -0.384
O -0.648 1.367 -0.038
H 0.725 -1.484 -0.836
C -0.214 0.498 -0.964

SMILES: Fc1ccon1

33
C13H17NO2
H -0.880 -2.217 -0.845
C 1.190 -2.727 1.689
C -0.922 2.897 -1.160
H -0.527 -0.115 2.752
N 0.159 -1.966 2.141
H 1.863 -4.695 2.110
H 0.714 -0.446 -0.003
H 1.203 -0.208 2.401
C 0.216 -0.521 2.064
C -1.603 -1.789 -0.127
C 0.967 -4.217 1.722
C -0.025 0.020 0.655
H 0.816 -4.566 0.702
C -1.428 -0.326 0.153
H -0.702 -2.416 2.394
C -0.977 3.407 -2.453
C 0.209 1.535 0.642
C 1.140 2.378 -2.939
H 1.950 2.176 -3.628
C 0.054 3.147 -3.347
H -1.727 3.105 -0.465
O 2.222 -2.229 1.269
H -1.595 0.194 -0.796
H 1.187 1.734 1.086
H 0.107 -4.505 2.322
H 0.015 3.543 -4.352
C 0.159 2.123 -0.741
H 2.039 1.276 -1.334
H -1.823 4.007 -2.760
H -0.537 2.021 1.276
O -2.462 -2.489 0.360
C 1.190 1.871 -1.647
H -2.195 -0.004 0.861

SMILES: CC(=O)NC[C@@H](CC=O)Cc1ccccc1

25
C9H14O2
C 0.935 -0.273 0.437
H 2.579 1.488 3.007
C -2.441 1.076 -0.889
C -3.550 0.455 -1.290
H -0.619 1.268 -2.631
H -1.108 -0.110 1.131
H -2.480 2.095 -0.523
C 2.463 1.094 2.006
H -0.332 1.439 0.800
H 0.221 -2.320 0.844
H -4.516 0.937 -1.251
C 1.603 -0.063 1.770
H 2.630 1.789 1.193
H 1.560 0.193 -0.326
H 1.950 -1.789 -1.629
C 0.809 -1.738 0.139
O -0.207 1.200 -1.767
O 3.020 -0.210 1.804
H -3.514 -0.560 -1.663
C -1.084 0.445 -0.928
H 1.239 -3.404 -1.076
H 1.098 -0.504 2.627
C 1.359 -2.344 -0.912
H -1.174 -0.577 -1.312
C -0.436 0.411 0.444

SMILES: C=C[C@@H](O)C[C@H](C=C)[C@@H]1CO1

19
C8H7NO3
C -0.165 -0.076 -0.779
C -0.990 1.934 2.048
C 1.365 -0.408 -0.823
C -1.524 -0.139 1.430
H -2.281 0.773 3.349
O 2.464 -0.407 -2.943
H 2.295 1.295 -1.879
C -0.719 0.421 0.494
C -0.349 -1.589 -1.029
H -1.944 -1.128 1.385
O -1.293 -2.312 -1.185
H -0.490 0.523 -1.632
H 1.880 -0.181 0.113
H -0.820 2.906 2.472
H 1.546 -2.571 -1.353
N 1.003 -1.804 -0.993
C -1.701 0.855 2.448
O -0.382 1.694 0.852
C 2.102 0.213 -1.976

SMILES: O=C[C@@H]1NC(=O)[C@H]1c1ccco1

21
C7H11FN2
C 0.237 -0.545 -1.053
C -1.388 -1.925 0.275
H -1.512 0.816 0.599
F 2.466 -0.164 -0.372
H 0.240 2.235 -0.729
H -1.697 -2.529 1.112
H 0.571 -1.433 -1.590
H -1.018 0.066 2.108
C 0.498 1.319 1.207
H 0.197 2.218 1.745
H 1.699 0.731 -1.988
C 1.369 0.458 -0.984
N -2.143 -2.003 -0.775
H 0.555 -1.396 0.873
C -0.271 -0.919 0.338
H -0.571 -0.095 -1.638
H 1.308 0.862 1.778
C -0.669 0.342 1.112
C 1.012 1.690 -0.178
N -2.773 -2.065 -1.727
H 1.887 2.338 -0.115

SMILES: [N-]=[N+]=C[C@@H]1CCC[C@@H](F)C1